Calculated isomers (gas phase, 298.15 K)

C9H12N2O3 (±3 kJ/mol):

| isomer | enthalpy above the lowest of these (kJ/mol) |
| --- | --- |
| NCc1ccc(CCO)c([N+](=O)[O-])c1 | 267.9 |
| CN(C)/C=N/OC(=O)Cc1ccco1 | 220.5 |
| CC(=O)CNC(=O)[C@@H](N)c1ccco1 | 18.6 |
| NCN[C@@H](Oc1ccccc1)C(=O)O | 0.0 |

C12H14ClO2P (±1.1 kJ/mol):

| isomer | enthalpy above the lowest of these (kJ/mol) |
| --- | --- |
| CP(C)/C(O)=C\C(=O)Cc1ccc(Cl)cc1 | 41.5 |
| CP(C)/C(O)=C/C(=O)Cc1ccc(Cl)cc1 | 0.0 |

C5H10O3S (±1.7 kJ/mol):

| isomer | enthalpy above the lowest of these (kJ/mol) |
| --- | --- |
| CO/C=C/[C@@H](O)[S@](C)=O | 130.3 |
| COC/C(O)=C/[S@@](C)=O | 116.1 |
| COC/C=C/S(C)(=O)=O | 106.1 |
| CO/C=C/CS(C)(=O)=O | 78.2 |
| CS(=O)(=O)/C=C/CCO | 62.7 |
| C[C@@H](O)/C=C/S(C)(=O)=O | 51.5 |
| CS(=O)(=O)C/C=C\CO | 51.2 |
| CC/C(O)=C/S(C)(=O)=O | 0.0 |

C7H6N2O2 (±2 kJ/mol):

| isomer | enthalpy above the lowest of these (kJ/mol) |
| --- | --- |
| C#CCc1cc(C(=O)O)n[nH]1 | 131.3 |
| CC(=O)c1nccc(C=O)n1 | 32.2 |
| N#CCc1ccc(C(N)=O)o1 | 0.0 |

C12H16Si (±1 kJ/mol):

| isomer | enthalpy above the lowest of these (kJ/mol) |
| --- | --- |
| [SiH3]/C=C\c1cccc(C2CCC2)c1 | 7.2 |
| [SiH3]/C=C/c1cccc(C2CCC2)c1 | 0.0 |

C5H9F3N2O (±0.9 kJ/mol):

| isomer | enthalpy above the lowest of these (kJ/mol) |
| --- | --- |
| C/N=C(\CCN)OC(F)(F)F | 0.6 |
| C/N=C(/CCN)OC(F)(F)F | 0.0 |

C8H12O4 (±0.9 kJ/mol):

| isomer | enthalpy above the lowest of these (kJ/mol) |
| --- | --- |
| COC/C(O)=C\C(=O)C[C@@H]1CO1 | 24.0 |
| COC/C(O)=C/C(=O)C[C@@H]1CO1 | 0.0 |

C11H11FO (±1 kJ/mol):

| isomer | enthalpy above the lowest of these (kJ/mol) |
| --- | --- |
| C=CCO/C=C/c1ccc(F)cc1 | 2.3 |
| C=CCO/C=C\c1ccc(F)cc1 | 0.0 |